**Effects of one substituent (computed, isolated molecules, 298.15 K, machine-learned potential, ±2 kJ/mol)**

Bond dissociation enthalpy

| substituent | molecule | product | bond dissociation enthalpy (kJ/mol) |
| --- | --- | --- | --- |
| mercapto | O=C(OCCc1ccccc1)C(O)S | [O]C(S)C(=O)OCCc1ccccc1 + [H] | 442.1 |
| fluoro | O=C(OCCc1ccccc1)C(O)F | [O]C(F)C(=O)OCCc1ccccc1 + [H] | 454.8 |
| acetoxy | CC(=O)OC(O)C(=O)OCCc1ccccc1 | CC(=O)OC([O])C(=O)OCCc1ccccc1 + [H] | 455.0 |
| aminomethyl | NCC(O)C(=O)OCCc1ccccc1 | NCC([O])C(=O)OCCc1ccccc1 + [H] | 455.0 |
| methoxy | COC(O)C(=O)OCCc1ccccc1 | COC([O])C(=O)OCCc1ccccc1 + [H] | 456.3 |
| acetamido | CC(=O)NC(O)C(=O)OCCc1ccccc1 | CC(=O)NC([O])C(=O)OCCc1ccccc1 + [H] | 457.8 |
| carbamoyl | NC(=O)C(O)C(=O)OCCc1ccccc1 | NC(=O)C([O])C(=O)OCCc1ccccc1 + [H] | 461.6 |
| bromo | O=C(OCCc1ccccc1)C(O)Br | [O]C(Br)C(=O)OCCc1ccccc1 + [H] | 463.5 |
| cyclopropyl | O=C(OCCc1ccccc1)C(O)C1CC1 | [O]C(C(=O)OCCc1ccccc1)C1CC1 + [H] | 463.5 |
| chloro | O=C(OCCc1ccccc1)C(O)Cl | [O]C(Cl)C(=O)OCCc1ccccc1 + [H] | 463.6 |
| ethyl | CCC(O)C(=O)OCCc1ccccc1 | CCC([O])C(=O)OCCc1ccccc1 + [H] | 463.8 |
| isopropyl | CC(C)C(O)C(=O)OCCc1ccccc1 | CC(C)C([O])C(=O)OCCc1ccccc1 + [H] | 464.3 |
| hydroxymethyl | O=C(OCCc1ccccc1)C(O)CO | [O]C(CO)C(=O)OCCc1ccccc1 + [H] | 465.1 |
| vinyl | C=CC(O)C(=O)OCCc1ccccc1 | C=CC([O])C(=O)OCCc1ccccc1 + [H] | 465.3 |
| formyl | O=CC(O)C(=O)OCCc1ccccc1 | [O]C(C=O)C(=O)OCCc1ccccc1 + [H] | 465.7 |
| carboxy | O=C(O)C(O)C(=O)OCCc1ccccc1 | [O]C(C(=O)O)C(=O)OCCc1ccccc1 + [H] | 468.9 |
| cyano | N#CC(O)C(=O)OCCc1ccccc1 | N#CC([O])C(=O)OCCc1ccccc1 + [H] | 469.7 |
| nitro | O=C(OCCc1ccccc1)C(O)[N+](=O)[O-] | [O]C(C(=O)OCCc1ccccc1)[N+](=O)[O-] + [H] | 470.3 |
| methoxycarbonyl | COC(=O)C(O)C(=O)OCCc1ccccc1 | COC(=O)C([O])C(=O)OCCc1ccccc1 + [H] | 470.6 |
| trifluoromethyl | O=C(OCCc1ccccc1)C(O)C(F)(F)F | [O]C(C(=O)OCCc1ccccc1)C(F)(F)F + [H] | 473.0 |

Deprotonation enthalpy

| substituent | molecule | product | deprotonation enthalpy (kJ/mol) |
| --- | --- | --- | --- |
| nitro | CC(C)C(N)C(=O)OC[N+](=O)[O-] | CC(C)C(N)C(=O)O[CH-][N+](=O)[O-] | 1467.7 |
| formyl | CC(C)C(N)C(=O)OCC=O | CC(C)C(N)C(=O)O[CH-]C=O | 1481.4 |
| acetyl | CC(=O)COC(=O)C(N)C(C)C | CC(=O)[CH-]OC(=O)C(N)C(C)C | 1498.6 |
| methylsulfonyl | CC(C)C(N)C(=O)OCS(C)(=O)=O | CC(C)C(N)C(=O)O[CH-]S(C)(=O)=O | 1511.2 |
| carboxy | CC(C)C(N)C(=O)OCC(=O)O | CC(C)C(N)C(=O)O[CH-]C(=O)O | 1514.4 |
| cyano | CC(C)C(N)C(=O)OCC#N | CC(C)C(N)C(=O)O[CH-]C#N | 1514.8 |
| methoxycarbonyl | COC(=O)COC(=O)C(N)C(C)C | COC(=O)[CH-]OC(=O)C(N)C(C)C | 1521.2 |
| carbamoyl | CC(C)C(N)C(=O)OCC(N)=O | CC(C)C(N)C(=O)O[CH-]C(N)=O | 1539.4 |

| substituent | molecule | product | deprotonation enthalpy (kJ/mol) |
| --- | --- | --- | --- |
| methylsulfonyl | COC(N)C(=O)NCS(C)(=O)=O | COC(N)C(=O)[N-]CS(C)(=O)=O | 1415.3 |
| cyano | COC(N)C(=O)NCC#N | COC(N)C(=O)[N-]CC#N | 1428.8 |
| chloro | COC(N)C(=O)NCCl | COC(N)C(=O)[N-]CCl | 1442.6 |
| acetyl | COC(N)C(=O)NCC(C)=O | COC(N)C(=O)[N-]CC(C)=O | 1447.3 |
| acetamido | COC(N)C(=O)NCNC(C)=O | COC(N)C(=O)[N-]CNC(C)=O | 1451.4 |
| hydroxymethyl | COC(N)C(=O)NCCO | COC(N)C(=O)[N-]CCO | 1452.1 |
| 4-pyridyl | COC(N)C(=O)NCc1ccncc1 | COC(N)C(=O)[N-]Cc1ccncc1 | 1452.2 |
| formyl | COC(N)C(=O)NCC=O | COC(N)C(=O)[N-]CC=O | 1452.5 |
| mercapto | COC(N)C(=O)NCS | COC(N)C(=O)[N-]CS | 1452.9 |
| hydroxy | COC(N)C(=O)NCO | COC(N)C(=O)[N-]CO | 1459.9 |
| methylthio | COC(N)C(=O)NCSC | COC(N)C(=O)[N-]CSC | 1461.1 |
| acetoxy | COC(N)C(=O)NCOC(C)=O | COC(N)C(=O)[N-]COC(C)=O | 1466.6 |
| methoxycarbonyl | COC(=O)CNC(=O)C(N)OC | COC(=O)C[N-]C(=O)C(N)OC | 1468.7 |
| aminomethyl | COC(N)C(=O)NCCN | COC(N)C(=O)[N-]CCN | 1473.0 |
| amino | COC(N)C(=O)NCN | COC(N)C(=O)[N-]CN | 1475.4 |
| vinyl | C=CCNC(=O)C(N)OC | C=CC[N-]C(=O)C(N)OC | 1480.4 |
| tert-butyl | COC(N)C(=O)NCC(C)(C)C | COC(N)C(=O)[N-]CC(C)(C)C | 1480.5 |
| methoxy | COCNC(=O)C(N)OC | COC[N-]C(=O)C(N)OC | 1483.0 |
| ethyl | CCCNC(=O)C(N)OC | CCC[N-]C(=O)C(N)OC | 1487.1 |
| dimethylamino | COC(N)C(=O)NCN(C)C | COC(N)C(=O)[N-]CN(C)C | 1487.1 |